Computed geometry (gas phase, Å, at the energy minimum)

20
C7H10OSSi
C 0.833 -0.392 1.999
C 0.234 2.562 -0.525
H 0.465 3.322 -1.252
H -1.754 0.716 1.417
C -0.686 -0.778 -2.101
O 1.291 -1.511 1.252
H 1.659 -0.092 2.642
H 1.372 -1.094 -2.072
H 1.023 -3.528 -0.130
C -0.904 1.157 0.917
C 0.435 -1.258 -1.548
H -1.006 -2.320 0.459
H -1.648 -0.904 -1.619
Si 0.411 -2.201 0.044
H -0.685 -0.244 -3.042
C 0.380 0.740 1.136
S 1.488 1.634 0.174
H -1.913 2.673 -0.347
C -0.991 2.206 -0.038
H -0.004 -0.688 2.637
SMILES: C=C[SiH2]OCc1cccs1